## Effects of one substituent (calculated, isolated molecules, 298.15 K, ±2 kJ/mol)

### Bond dissociation enthalpy

substituent,molecule,product,bond dissociation enthalpy (kJ/mol)
dimethylamino,CN(C)c1ccc(C2CC2)o1,CN(C)c1c[c]c(C2CC2)o1 + [H],499.6
hydroxy,Oc1ccc(C2CC2)o1,Oc1c[c]c(C2CC2)o1 + [H],500.0
methylthio,CSc1ccc(C2CC2)o1,CSc1c[c]c(C2CC2)o1 + [H],501.0
tert-butyl,CC(C)(C)c1ccc(C2CC2)o1,CC(C)(C)c1c[c]c(C2CC2)o1 + [H],501.1
benzyl,c1ccc(Cc2ccc(C3CC3)o2)cc1,[c]1cc(Cc2ccccc2)oc1C1CC1 + [H],501.4
nitrosooxy,O=NOc1ccc(C2CC2)o1,O=NOc1c[c]c(C2CC2)o1 + [H],502.0
4-methylphenyl,Cc1ccc(-c2ccc(C3CC3)o2)cc1,Cc1ccc(-c2c[c]c(C3CC3)o2)cc1 + [H],502.0
methylsulfonyloxy,CS(=O)(=O)Oc1ccc(C2CC2)o1,CS(=O)(=O)Oc1c[c]c(C2CC2)o1 + [H],502.1
azido,[N-]=[N+]=Nc1ccc(C2CC2)o1,[N-]=[N+]=Nc1c[c]c(C2CC2)o1 + [H],502.9
methoxycarbonyl,COC(=O)c1ccc(C2CC2)o1,COC(=O)c1c[c]c(C2CC2)o1 + [H],503.5
cyano,N#Cc1ccc(C2CC2)o1,N#Cc1c[c]c(C2CC2)o1 + [H],503.9
nitro,O=[N+]([O-])c1ccc(C2CC2)o1,O=[N+]([O-])c1c[c]c(C2CC2)o1 + [H],504.7

### Deprotonation enthalpy

substituent,molecule,product,deprotonation enthalpy (kJ/mol)
nitro,O=C(CCO)NC[N+](=O)[O-],O=C(CCO)N[CH-][N+](=O)[O-],1423.1
formyl,O=CCNC(=O)CCO,O=C[CH-]NC(=O)CCO,1442.5
acetyl,CC(=O)CNC(=O)CCO,CC(=O)[CH-]NC(=O)CCO,1456.1
carboxy,O=C(O)CNC(=O)CCO,O=C(O)[CH-]NC(=O)CCO,1470.0
cyano,N#CCNC(=O)CCO,N#C[CH-]NC(=O)CCO,1480.3
methoxycarbonyl,COC(=O)CNC(=O)CCO,COC(=O)[CH-]NC(=O)CCO,1487.1
methylsulfonyl,CS(=O)(=O)CNC(=O)CCO,CS(=O)(=O)[CH-]NC(=O)CCO,1492.9
carbamoyl,NC(=O)CNC(=O)CCO,NC(=O)[CH-]NC(=O)CCO,1498.0